Calculated positions (nm), a relaxed molecule. Atoms in no particular order

atom x y z
H1 -0.3993 0.1776 0.0276
C2 -0.0862 -0.0400 0.1316
H3 -0.0910 -0.1320 0.1884
O4 0.2951 -0.0331 -0.1077
H5 -0.0713 0.2869 -0.0718
H6 0.2507 0.0086 0.1265
O7 0.1871 -0.1767 0.0585
C8 0.1641 -0.0560 0.1374
H9 0.0310 -0.2560 -0.1586
H10 0.1594 -0.0947 0.2388
H11 0.0222 -0.0770 -0.1511
S12 0.2339 -0.1610 -0.0917
H13 0.1082 -0.1574 -0.2859
C14 0.0820 -0.1627 -0.1805
C15 0.0380 0.0143 0.0989
C16 -0.2038 0.0213 0.0916
C17 -0.1999 0.1403 0.0181
C18 0.0415 0.1326 0.0255
O19 0.3046 -0.2801 -0.1225
H20 -0.3108 0.2977 -0.0466
H21 -0.2995 -0.0223 0.1173
C22 -0.0758 0.1954 -0.0144
H23 0.1371 0.1750 -0.0022
N24 -0.3176 0.1992 -0.0271

Bonds of each atom but hydrogen, with their lengths:
C2: H3 0.1082, C15 0.1394, C16 0.1385
O4: S12 0.1427
O7: C8 0.1460, S12 0.1581
C8: H6 0.1086, O7 0.1460, H10 0.1086, C15 0.1494
S12: O4 0.1427, O7 0.1581, C14 0.1760, O19 0.1419
C14: H9 0.1086, H11 0.1086, S12 0.1760, H13 0.1087
C15: C2 0.1394, C8 0.1494, C18 0.1393
C16: C2 0.1385, C17 0.1399, H21 0.1083
C17: C16 0.1399, C22 0.1396, N24 0.1392
C18: C15 0.1393, C22 0.1389, H23 0.1082
O19: S12 0.1419
C22: H5 0.1081, C17 0.1396, C18 0.1389
N24: H1 0.1007, C17 0.1392, H20 0.1006

Double bonds: O4=S12, S12=O19
Aromatic bonds: C2:C15, C2:C16, C15:C18, C16:C17, C17:C22, C18:C22

SMILES: CS(=O)(=O)OCc1ccc(N)cc1

Atoms in the order of the SMILES: C14, S12, O19, O4, O7, C8, C15, C18, C22, C17, N24, C16, C2